Enthalpies of isomers, calculated (gas phase, 298.15 K):

C10H15NOS (±0.02 eV):

isomer	relative enthalpy (eV)
C=CC[C@H](C=C)S/C=C\NC(C)=O	0.000
C=CC/C=C/S[C@H](C=C)NC(C)=O	0.195

C19H29N3O2 (±0.015 eV):

isomer	relative enthalpy (eV)
C#CC[C@]1(N(C)C)[C@H]2N[C@H]2CCC[C@@]1(OCC)N(C)c1ccoc1	0.000
C#CC[C@]1(N(C)C)[C@H]2N[C@H]2CCC[C@]1(OCC)N(C)c1ccoc1	0.059
C#CC[C@]1(N(C)C)[C@H]2N[C@@H]2CCC[C@@]1(OCC)N(C)c1ccoc1	0.290
C#CC[C@]1(N(C)C)[C@H]2N[C@@H]2CCC[C@]1(OCC)N(C)c1ccoc1	0.572

C6H5ClF2N4O2 (±0.011 eV):

isomer	relative enthalpy (eV)
O=C(C/C=N\O)C(F)(F)n1ncc(Cl)n1	0.000
O=C(C/C=N/O)C(F)(F)n1ncc(Cl)n1	0.023

C7H6F2O2 (±0.009 eV):

isomer	relative enthalpy (eV)
C#CCC(=O)/C=C(\O)C(F)F	0.000
C#CCC(=O)/C=C(/O)C(F)F	0.353